# Calculated electron affinities of radicals (gas phase, 298.15 K, machine-learned potential, ±0.02 eV)

{"radical": "COC(=O)[CH]OCOCSC", "anion": "COC(=O)[CH-]OCOCSC", "electron_affinity_ev": 1.716}